# Reaction enthalpies from bond strengths, computed (isolated molecules, 298.15 K, bond dissociation enthalpies in kJ/mol, from a machine-learned potential, ±2 kJ/mol)

Cc1cccc(CF)c1 + Br -> CBr + FCc1ccccc1: ΔH 31.8 kJ/mol
  broken: C-C in Cc1cccc(CF)c1 432.0, Br-H in Br 364.7
  formed: C-Br in CBr 293.5, C-H in FCc1ccccc1 471.4